**Proton affinities (calculated, gas phase, 298.15 K, from a machine-learned potential, ±2 kJ/mol)**

**CC(C)(C)C1CC(C(N)=O)CO1**

ion formed: atom; proton affinity (kJ/mol)
CC(C)(C)C1CC(C(N)=[OH+])CO1: O; 915

**CSc1cc2ccc(C(C)=O)cc2o1**

CSc1cc2ccc(C(C)=[OH+])cc2o1: O; 903
C[SH+]c1cc2ccc(C(C)=O)cc2o1: S; 808

**C#CCC(O)CC(=O)CCC(C)=O**

C#CCC(O)CC(=[OH+])CCC(C)=O: O; 900
C#CCC([OH2+])CC(=O)CCC(C)=O: O; 891

**COc1ccc(COCOCCCl)cc1**

COc1ccc(C[OH+]COCCCl)cc1: O; 874
COc1ccc(COC[OH+]CCCl)cc1: O; 850
C[OH+]c1ccc(COCOCCCl)cc1: O; 808

**FC(F)(F)c1cc(Cc2ccccc2)ccn1**

FC(F)(F)c1cc(Cc2ccccc2)cc[nH+]1: N; 917